Computed positions (Å) and forces (meV/Å, ±9), a distorted molecule. Atoms in the order of the SMILES, hydrogens last

CP(C)CNC(=O)[C@@H](N)C(F)(F)F

Energy above the relaxed shape: 601 meV

25
positions, forces
C -2.043 1.384 -0.214 1216 -1863 1128
P -1.369 2.005 1.384 -762 -400 268
C -1.701 0.522 2.453 765 -848 -1316
C 0.415 1.734 1.111 1249 4265 -135
N 0.885 0.563 0.587 1234 -5693 1123
C 1.133 0.303 -0.713 -213 -650 1908
O 1.011 1.134 -1.547 -76 1718 -2448
C 1.571 -1.127 -1.019 -272 -229 -693
N 1.222 -2.070 0.015 -989 278 371
C 0.975 -1.545 -2.382 186 -182 336
F -0.376 -1.461 -2.388 730 98 -54
F 1.486 -0.872 -3.390 -279 428 -249
F 1.285 -2.830 -2.619 -176 -274 164
H -3.101 1.335 -0.182 -1005 66 51
H -1.648 0.347 -0.415 -376 942 87
H -1.714 2.023 -0.975 350 885 -1222
H -1.315 -0.432 1.952 -389 1194 741
H -2.758 0.396 2.594 -494 18 124
H -1.227 0.677 3.410 137 -119 305
H 0.768 2.568 0.368 -745 -1213 1289
H 0.959 1.967 2.063 -551 -148 -615
H 1.031 -0.307 1.201 -426 1965 -1171
H 2.656 -1.133 -1.155 -108 54 7
H 0.212 -2.289 -0.017 903 117 18
H 1.739 -2.918 -0.102 89 -409 -19